**Reaction enthalpies from bond strengths (computed, isolated molecules, 298.15 K, bond dissociation enthalpies in kJ/mol, ±3 kJ/mol)**

Cc1cc2ccncc2cc1NCCCO + ClCl → Cc1cc2ccnc(Cl)c2cc1NCCCO + Cl
Broken: C-H in Cc1cc2ccncc2cc1NCCCO 442, Cl-Cl in ClCl 242
Formed: C-Cl in Cc1cc2ccnc(Cl)c2cc1NCCCO 387, H-Cl in Cl 431
ΔH = 684 - 818 = -134 kJ/mol